Computed electron affinities of radicals (isolated molecules, 298.15 K, machine-learned potential, ±0.6 kcal/mol):

| radical | anion | electron affinity (kcal/mol) |
| --- | --- | --- |
| COc1ccc(C2=C[N]c3ccccc32)cc1 | COc1ccc(-c2c[n-]c3ccccc23)cc1 | 56.0 |
| COc1ccc(C(O)C(=O)[CH]CC(=O)O)cc1 | COc1ccc(C(O)C(=O)[CH-]CC(=O)O)cc1 | 57.0 |
| COc1ccc([C](O)C(=O)CCC(=O)O)cc1 | COc1ccc([C-](O)C(=O)CCC(=O)O)cc1 | 57.6 |
| COc1ccc(C(O)C(=O)C[CH]C(=O)O)cc1 | COc1ccc(C(O)C(=O)C[CH-]C(=O)O)cc1 | 59.8 |
| COc1ccc(C([O])C(=O)CCC(=O)O)cc1 | COc1ccc(C([O-])C(=O)CCC(=O)O)cc1 | 66.8 |
| N#CC1=Nc2ccc(Cc3ccccc3)cc2[N]1 | N#Cc1nc2ccc(Cc3ccccc3)cc2[n-]1 | 90.0 |
| COc1ccc(C(O)C(=O)CCC([O])=O)cc1 | COc1ccc(C(O)C(=O)CCC(=O)[O-])cc1 | 95.2 |